# Calculated reaction enthalpies from bond strengths (isolated molecules, 298.15 K, bond dissociation enthalpies in kcal/mol, from a machine-learned potential, ±0.6 kcal/mol)

N#Cc1cccc(C(=O)CS)c1 + N -> N#CN + O=C(CS)c1ccccc1; broken C-C in N#Cc1cccc(C(=O)CS)c1 132.8, N-H in N 107.2; formed C-N in N#CN 116.9, C-H in O=C(CS)c1ccccc1 112.8; ΔH 240.0 - 229.7 = 10.3 kcal/mol